## Computed conformers (isolated molecules, atoms numbered as in the SMILES, hydrogens last, from a machine-learned potential, ±0.4 kJ/mol)

### N#CC(=O)CCC(=O)[N+](=O)[O-]

conformer: shape | relative energy (kJ/mol)
- 1: C2-C3-C5-C6 179°; C3-C5-C6-C7 -68°; C5-C6-C7-O8 -9°; C6-C7-N9-O10 -173° | 0.0
- 2: C2-C3-C5-C6 180°; C3-C5-C6-C7 -179°; C5-C6-C7-O8 0°; C6-C7-N9-O10 1° | 4.4
- 3: C2-C3-C5-C6 -180°; C3-C5-C6-C7 178°; C5-C6-C7-O8 -101°; C6-C7-N9-O10 -7° | 7.9

15
N#CC(=O)CCC(=O)[N+](=O)[O-] conformer 1, 0.0 kJ/mol
N 1.343 4.021 0.277
C 1.005 2.929 0.460
C 0.527 1.546 0.653
O 0.880 0.905 1.609
C -0.421 1.050 -0.406
C -0.834 -0.386 -0.154
C 0.326 -1.310 -0.353
O 1.394 -1.073 -0.801
N 0.029 -2.775 0.065
O 0.960 -3.547 0.054
O -1.134 -3.021 0.358
H -1.290 1.710 -0.408
H 0.064 1.171 -1.376
H -1.221 -0.527 0.854
H -1.629 -0.694 -0.833

15
N#CC(=O)CCC(=O)[N+](=O)[O-] conformer 2, 4.4 kJ/mol
N 2.323 -3.472 -1.486
C 2.006 -2.577 -0.823
C 1.563 -1.432 -0.001
O 2.174 -1.122 0.989
C 0.332 -0.736 -0.507
C -0.059 0.423 0.388
C -1.303 1.073 -0.120
O -1.955 0.800 -1.067
N -1.775 2.273 0.753
O -1.073 2.545 1.717
O -2.790 2.832 0.405
H 0.523 -0.409 -1.532
H -0.469 -1.475 -0.585
H -0.226 0.104 1.417
H 0.729 1.173 0.452

15
N#CC(=O)CCC(=O)[N+](=O)[O-] conformer 3, 7.9 kJ/mol
N -3.037 2.610 1.252
C -1.994 2.312 0.847
C -0.675 1.879 0.344
O 0.108 2.683 -0.089
C -0.432 0.397 0.424
C 0.953 0.047 -0.113
C 1.214 -1.422 -0.002
O 1.847 -2.009 0.802
N 0.513 -2.273 -1.112
O -0.258 -1.668 -1.847
O 0.778 -3.452 -1.146
H -0.552 0.094 1.467
H -1.219 -0.102 -0.144
H 1.030 0.359 -1.151
H 1.723 0.547 0.469

### N#CC(=O)CCC(=O)c1ccc(C#N)cc1

- 1: C2-C3-C5-C6 169°; C3-C5-C6-C7 -68°; C5-C6-C7-O8 -4°; C6-C7-C9-C10 -178° | 0.0
- 2: C2-C3-C5-C6 179°; C3-C5-C6-C7 -180°; C5-C6-C7-O8 0°; C6-C7-C9-C10 -1° | 3.5
- 3: C2-C3-C5-C6 -31°; C3-C5-C6-C7 -58°; C5-C6-C7-O8 6°; C6-C7-C9-C10 -4° | 4.4